# Bond dissociation enthalpies of O=C(CO)C(O)CF (computed, isolated molecules, 298.15 K, from a machine-learned potential, ±1.9 kJ/mol)

{"bond": "C-C", "radicals_formed": "O=[C]C(O)CF + [CH2]O", "bond_dissociation_enthalpy_kj_per_mol": 351}
{"bond": "C-O", "radicals_formed": "[CH2]C(=O)C(O)CF + [OH] (hydroxyl radical)", "bond_dissociation_enthalpy_kj_per_mol": 368}
{"bond": "C-C", "radicals_formed": "O=[C]CO + O[CH]CF", "bond_dissociation_enthalpy_kj_per_mol": 341}
{"bond": "C-O", "radicals_formed": "O=C([CH]CF)CO + [OH] (hydroxyl radical)", "bond_dissociation_enthalpy_kj_per_mol": 370}
{"bond": "C-C", "radicals_formed": "O=C([CH]O)CO + [CH2]F", "bond_dissociation_enthalpy_kj_per_mol": 304}
{"bond": "C-F", "radicals_formed": "[CH2]C(O)C(=O)CO + [F] (fluorine atom)", "bond_dissociation_enthalpy_kj_per_mol": 469}
{"bond": "C-H", "radicals_formed": "O=C([CH]O)C(O)CF + [H] (hydrogen atom)", "bond_dissociation_enthalpy_kj_per_mol": 333}
{"bond": "O-H", "radicals_formed": "[O]CC(=O)C(O)CF + [H] (hydrogen atom)", "bond_dissociation_enthalpy_kj_per_mol": 457}
{"bond": "C-H", "radicals_formed": "O=C(CO)[C](O)CF + [H] (hydrogen atom)", "bond_dissociation_enthalpy_kj_per_mol": 340}
{"bond": "O-H", "radicals_formed": "[O]C(CF)C(=O)CO + [H] (hydrogen atom)", "bond_dissociation_enthalpy_kj_per_mol": 455}
{"bond": "C-H", "radicals_formed": "O=C(CO)C(O)[CH]F + [H] (hydrogen atom)", "bond_dissociation_enthalpy_kj_per_mol": 421}